Reaction energies (calculated, gas phase, 298.15 K, machine-learned potential, ±0.03 eV)

reaction,reaction enthalpy (eV),ΔG (eV)
NCN1CCN(N)CC1 + ClCl ⇌ NCN1CCN(N)CC1Cl + Cl,-1.490,-1.469
NCN1CCN(N)CC1 + ClCl ⇌ NC(Cl)N1CCN(N)CC1 + Cl,-1.565,-1.537
C#CC1CCCCC1CN + ClCl ⇌ C#CC1CCCCC1C(N)Cl + Cl,-1.465,-1.426
C#CC1CCCCC1CN + [H][H] ⇌ C=CC1CCCCC1CN,-1.710,-1.326
C#CC1CCCCC1CN + ClCl ⇌ C#CC1CCC(Cl)CC1CN + Cl,-1.390,-1.366
C#CC1CCCCC1CN + C ⇌ C#C + CC1CCCCC1CN,0.369,0.374
COC1CC1NO + ClCl ⇌ COC1C(Cl)C1NO + Cl,-1.096,-1.085
COC1CC1NO + ClCl ⇌ ONC1CC1OCCl + Cl,-1.354,-1.311
COC1CC1NO + [H][H] ⇌ COCC(C)NO,-1.669,-1.323
COC1CC1NO + [H][H] ⇌ COCCCNO,-1.517,-1.132